**Conformers of CC(=O)N[C@@H]1CC[C@H](CCl)C1, computed (gas phase, atoms numbered as in the SMILES, hydrogens last, machine-learned potential, ±0.1 kcal/mol)**

conformer	shape	energy above the lowest (kcal/mol)
1	C1-C2-N4-C5 178°; C2-N4-C5-C6 -79°; C7-C8-C9-Cl10 -63°	0.00
2	C1-C2-N4-C5 -176°; C2-N4-C5-C6 -164°; C7-C8-C9-Cl10 -58°	1.33
3	C1-C2-N4-C5 -170°; C2-N4-C5-C6 -168°; C7-C8-C9-Cl10 -63°	1.38